Geometry, computed (gas phase, Å, at the energy minimum):

47
C13H24N2O6S2
H -1.6176 -4.6212 -0.1073
H -1.0370 -5.1405 -1.6993
C 0.2331 1.3126 -0.1838
C -0.5636 3.6824 -0.1855
C 1.3069 1.6488 0.8450
H 1.4961 0.7841 1.4815
C -0.3149 -3.2066 -1.1259
S -1.1088 -1.9121 1.2473
H -1.4506 3.3472 0.3629
H -2.9344 -2.1856 -0.2164
H 1.3473 -2.9487 1.8904
H 1.3975 4.3941 0.3404
O -0.5858 -0.7968 1.9903
H -0.8837 2.2477 -1.7800
N -0.3273 5.5883 -1.8106
C 0.2314 -2.4523 0.0914
S 0.7336 -0.0321 -1.2439
O -1.5927 -3.0600 1.9626
C -1.0038 4.8663 -1.0035
O 1.0098 5.1716 -1.9056
H -2.0901 -0.6336 -0.5073
H 2.2297 1.9090 0.3219
C 1.1581 -3.3803 0.9044
H 1.3651 5.7852 -2.5522
C 0.5050 4.0384 0.8547
H 1.6208 3.0724 2.4274
C 0.8431 2.8206 1.7060
H -3.1194 -0.8498 0.9502
H 2.1008 -3.4004 0.3543
C -0.1022 2.5139 -1.0678
H -2.0345 5.1929 -0.9325
H -0.0357 2.5130 2.2797
H 0.5117 -3.2650 -1.8350
N 1.0584 -1.3177 -0.2832
O 0.3046 -5.3581 -0.2129
H -0.1869 -4.8662 1.7285
O 1.9782 0.3395 -1.8332
C 0.6590 -4.8141 1.0439
C -0.7578 -4.6215 -0.7853
H 1.4666 -5.4323 1.4299
H -0.6597 0.9587 0.3348
H 1.8668 -1.1672 0.3006
O -0.3879 -0.4016 -2.0551
H 0.7802 2.8079 -1.6340
H -1.1094 -2.6512 -1.6175
H 0.1460 4.8528 1.4855
C -2.4460 -1.3324 0.2445
SMILES: CS(=O)(=O)C1(NS(=O)(=O)[C@H]2CCC[C@@H](/C=N\O)C2)CCOCC1

24
C10H10F2O2
C -0.7877 2.6072 0.2908
H -1.3355 2.8813 1.1806
H -0.2770 3.5260 -2.9324
H 1.1974 1.5430 -2.8382
H -1.5539 4.1961 -0.9136
H 1.1136 -0.3165 2.7927
C 0.7698 1.1066 -0.7891
C -0.2989 -1.9756 1.4606
H 0.6038 -2.9676 -0.8280
F 0.1680 -4.8360 -0.2959
H -0.7418 -1.5963 2.3731
O 0.8075 -1.3151 1.0209
C 0.0530 1.4988 0.3354
C -0.9020 3.3347 -0.8835
H 1.3929 0.2261 -0.7751
O 0.1010 0.8472 1.5474
H -1.6658 -3.5296 1.2165
F -1.2011 -3.5654 -1.4193
C -0.2384 -3.5433 -0.4543
C -0.8022 -3.0233 0.8134
C -0.1833 2.9614 -2.0166
C 0.6459 1.8508 -1.9614
C 1.0836 -0.1239 1.7214
H 2.0511 0.2133 1.3548
SMILES: FC(F)/C=C\OCOc1ccccc1